Distorted molecules, computed positions (Å) and forces (eV/Å, ±0.009). Atoms in the order of the SMILES, hydrogens last

**NC(=O)/C(=C\Br)C1CC1**

Energy above the relaxed shape: 6.071 eV

atom x y z Fx Fy Fz
N1 -2.092 1.493 -0.077 5.241 -0.432 -4.467
C2 -0.720 1.552 -0.601 -1.328 -3.584 1.892
O3 -0.294 2.081 -1.619 -1.149 -0.782 2.275
C4 0.077 0.331 0.348 -4.732 8.731 -1.753
C5 0.227 0.690 1.571 0.356 -1.535 3.837
Br6 -0.864 1.782 2.649 0.474 0.021 0.452
C7 0.964 -0.260 -0.413 2.753 -6.226 -4.109
C8 1.306 -1.661 -0.116 14.630 -3.136 12.639
C9 0.392 -1.659 -0.947 -13.289 -0.874 -9.330
H10 -2.238 1.276 0.843 -0.590 -0.106 2.168
H11 -2.488 2.160 -0.617 -3.019 2.503 -0.920
H12 0.871 -0.021 2.095 0.013 0.734 0.796
H13 1.452 0.223 -1.199 0.689 0.926 -0.772
H14 2.506 -2.088 -0.417 -3.584 1.336 0.769
H15 1.215 -2.003 1.137 -0.033 0.861 -3.788
H16 -0.830 -1.959 -0.664 3.622 1.058 -0.621
H17 0.550 -1.951 -2.011 -0.054 0.503 0.934

**N#CCCOC(=S)CC#N**

Energy above the relaxed shape: 0.729 eV

atom x y z Fx Fy Fz
N1 3.703 2.486 0.046 13.963 4.142 -0.379
C2 2.684 2.185 0.075 -16.262 -4.902 0.415
C3 1.206 1.707 0.102 1.818 0.576 -0.057
C4 1.134 0.216 -0.182 0.182 0.099 0.027
O5 -0.258 -0.112 -0.143 0.003 0.024 0.003
C6 -0.601 -1.387 -0.305 0.030 0.002 0.001
S7 0.404 -2.628 -0.586 -0.012 0.008 0.001
C8 -2.107 -1.522 -0.232 -0.003 -0.006 0.033
C9 -2.677 -0.789 0.899 0.020 -0.026 -0.040
N10 -3.120 -0.218 1.799 -0.015 0.019 0.026
H11 0.775 1.924 1.078 0.146 0.040 0.002
H12 0.639 2.259 -0.646 0.160 0.036 0.008
H13 1.664 -0.366 0.571 -0.015 -0.014 -0.010
H14 1.540 -0.034 -1.160 -0.005 -0.018 -0.011
H15 -2.368 -2.574 -0.163 0.001 0.010 -0.002
H16 -2.530 -1.123 -1.155 -0.011 0.009 -0.016

**C=C(/C=C\NC(C)=O)c1ccc(C(F)(F)F)cc1**

Energy above the relaxed shape: 4.819 eV

atom x y z Fx Fy Fz
C1 -2.730 -2.346 0.945 -3.431 0.429 -0.604
C2 -1.560 -1.870 0.736 2.694 1.549 0.246
C3 -0.422 -2.679 1.100 3.406 2.271 -1.052
C4 0.919 -2.290 0.965 -4.898 -0.417 -0.706
N5 1.472 -1.203 0.357 2.634 -0.288 1.113
C6 2.897 -1.144 0.419 3.709 -0.871 -0.991
C7 3.392 0.250 -0.291 -3.103 -1.881 2.688
O8 3.816 -2.074 0.794 -5.876 4.704 -1.684
C9 -1.421 -0.441 0.263 0.188 -3.394 -6.247
C10 -1.106 0.559 1.028 0.355 4.588 5.426
C11 -0.809 1.871 0.602 -1.731 1.128 0.153
C12 -0.923 2.107 -0.802 1.289 -1.153 2.741
C13 -0.566 3.375 -1.227 3.624 6.208 -3.388
F14 -0.782 4.355 -0.409 -0.895 0.663 1.510
F15 0.928 3.625 -1.450 -2.803 -1.661 0.136
F16 -1.111 3.800 -2.414 0.466 -1.243 0.802
C17 -1.058 1.161 -1.753 -1.828 -6.809 9.403
C18 -1.383 -0.198 -1.200 1.334 5.156 3.451
H19 -2.980 -3.297 1.246 0.004 -2.068 0.845
H20 -3.562 -1.758 0.678 -0.998 0.637 -0.159
H21 -0.570 -3.689 1.379 -0.279 -0.633 0.481
H22 1.604 -3.018 1.109 2.236 -2.082 0.878
H23 0.923 -0.375 0.139 0.605 -0.303 0.061
H24 3.667 0.052 -1.262 0.358 -0.663 -2.331
H25 2.527 0.986 -0.279 1.479 -0.587 0.210
H26 4.277 0.473 0.221 0.969 1.066 0.924
H27 -1.250 0.442 2.135 0.608 -0.055 -1.026
H28 -0.826 2.809 1.350 0.447 -2.551 -1.856
H29 -1.077 1.295 -2.672 0.020 1.439 -8.222
H30 -1.495 -1.008 -1.756 -0.587 -3.176 -2.800